Isomers (computed, gas phase, 298.15 K, machine-learned potential, ±0.4 kcal/mol)

**C6H14N3O2P**

{"isomer": "CP(C)CNC(=O)[C@H](N)C(N)=O", "relative_enthalpy_kcal_per_mol": 0.0}
{"isomer": "CP(C)[C@H]1N[C@H]([N+](=O)[O-])[C@@H]1CN", "relative_enthalpy_kcal_per_mol": 109.2}

**C14H16N4O2S3**

{"isomer": "CC#Cc1cnc([C@H](C(=O)Nc2ncns2)[C@@H](C)[C@H](S)CO)s1", "relative_enthalpy_kcal_per_mol": 0.0}
{"isomer": "CC#Cc1cnc([C@H](C(=O)Nc2ncns2)[C@H](C)[C@H](S)CO)s1", "relative_enthalpy_kcal_per_mol": 1.0}
{"isomer": "CC#Cc1cnc([C@H](C(=O)Nc2ncns2)[C@@H](C)[C@@H](S)CO)s1", "relative_enthalpy_kcal_per_mol": 1.1}
{"isomer": "CC#Cc1cnc([C@H](C(=O)Nc2ncns2)[C@H](C)[C@@H](S)CO)s1", "relative_enthalpy_kcal_per_mol": 1.3}